## Computed proton affinities (gas phase, 298.15 K, ±0.5 kcal/mol)

### N#CCc1ccc(N)cc1

| ion formed | atom | proton affinity (kcal/mol) |
| --- | --- | --- |
| N#CCc1ccc([NH3+])cc1 | N | 205.4 |
| [NH+]#CCc1ccc(N)cc1 | N | 196.5 |

### O=C(CCO)OCS

| ion formed | atom | proton affinity (kcal/mol) |
| --- | --- | --- |
| OCCC(=[OH+])OCS | O | 205.7 |
| O=C(CCO)OC[SH2+] | S | 189.8 |

### Cc1cc(N(C)C)ccn1

| ion formed | atom | proton affinity (kcal/mol) |
| --- | --- | --- |
| Cc1cc(N(C)C)cc[nH+]1 | N | 243.3 |

### CC(=Cc1cccc2sncc12)c1nn[nH]n1

| ion formed | atom | proton affinity (kcal/mol) |
| --- | --- | --- |
| CC(=Cc1cccc2s[nH+]cc12)c1nn[nH]n1 | N | 219.2 |
| CC(=Cc1cccc2sncc12)c1n[nH]n[nH+]1 | N | 211.0 |
| CC(=Cc1cccc2sncc12)c1nn[nH][nH+]1 | N | 197.6 |
| CC(=Cc1cccc2sncc12)c1n[nH][nH+]n1 | N | 190.7 |

### CC(=O)OCOC(=O)NCF

| ion formed | atom | proton affinity (kcal/mol) |
| --- | --- | --- |
| CC(=O)OCOC(=[OH+])NCF | O | 208.2 |
| CC(=[OH+])OCOC(=O)NCF | O | 197.9 |

### O=C(O)c1cccc(C=CC(F)F)c1

| ion formed | atom | proton affinity (kcal/mol) |
| --- | --- | --- |
| OC(=[OH+])c1cccc(C=CC(F)F)c1 | O | 195.8 |